Computed proton affinities (gas phase, 298.15 K, machine-learned potential, ±0.5 kcal/mol)

**N#CCC1C=CCC1**

{"ion_formed": "[NH+]#CCC1C=CCC1", "atom": "N", "proton_affinity_kcal_per_mol": 193.4}

**CONC(N)=S**

{"ion_formed": "CONC(N)=[SH+]", "atom": "S", "proton_affinity_kcal_per_mol": 214.2}

**CS(=O)(=O)NCC(=O)O**

{"ion_formed": "CS(=O)(=[OH+])NCC(=O)O", "atom": "O", "proton_affinity_kcal_per_mol": 200.2}
{"ion_formed": "CS(=O)(=O)NCC(O)=[OH+]", "atom": "O", "proton_affinity_kcal_per_mol": 199.7}

**O=Cc1ccc(O)nn1**

{"ion_formed": "O=Cc1ccc(O)n[nH+]1", "atom": "N", "proton_affinity_kcal_per_mol": 211.7}
{"ion_formed": "O=Cc1ccc(O)[nH+]n1", "atom": "N", "proton_affinity_kcal_per_mol": 209.0}
{"ion_formed": "Oc1ccc(C=[OH+])nn1", "atom": "O", "proton_affinity_kcal_per_mol": 195.5}
{"ion_formed": "O=Cc1ccc([OH2+])nn1", "atom": "O", "proton_affinity_kcal_per_mol": 161.1}

**CP(C)CC(=O)CCO**

{"ion_formed": "C[PH+](C)CC(=O)CCO", "atom": "P", "proton_affinity_kcal_per_mol": 230.5}
{"ion_formed": "CP(C)CC(=[OH+])CCO", "atom": "O", "proton_affinity_kcal_per_mol": 212.2}

**C=CS(=O)(=O)CCO**

{"ion_formed": "C=CS(=O)(=[OH+])CCO", "atom": "O", "proton_affinity_kcal_per_mol": 201.8}

**CN(C)CF**

{"ion_formed": "C[NH+](C)CF", "atom": "N", "proton_affinity_kcal_per_mol": 213.9}

**CCP(C)c1nnsn1**

{"ion_formed": "CC[PH+](C)c1nnsn1", "atom": "P", "proton_affinity_kcal_per_mol": 217.1}
{"ion_formed": "CCP(C)c1nsn[nH+]1", "atom": "N", "proton_affinity_kcal_per_mol": 205.6}
{"ion_formed": "CCP(C)c1nns[nH+]1", "atom": "N", "proton_affinity_kcal_per_mol": 196.4}
{"ion_formed": "CCP(C)c1n[nH+]sn1", "atom": "N", "proton_affinity_kcal_per_mol": 195.9}

**NC(CCO)=NO**

{"ion_formed": "NC(CCO)=[NH+]O", "atom": "N", "proton_affinity_kcal_per_mol": 225.3}
{"ion_formed": "NC(CCO)=N[OH2+]", "atom": "O", "proton_affinity_kcal_per_mol": 200.2}

**CCCBOC(C)=O**

{"ion_formed": "CCCBOC(C)=[OH+]", "atom": "O", "proton_affinity_kcal_per_mol": 194.2}

**COC1COC(F)C1**

{"ion_formed": "C[OH+]C1COC(F)C1", "atom": "O", "proton_affinity_kcal_per_mol": 196.7}
{"ion_formed": "COC1C[OH+]C(F)C1", "atom": "O", "proton_affinity_kcal_per_mol": 188.3}